Distorted molecules, calculated positions (bohr) and forces (hartree/bohr, ±0.00018). Atoms in the order of the SMILES, hydrogens last

## COC(=O)CC(=O)O/N=C\C(=O)O

Energy above the relaxed shape: 0.0101 hartree

atom x y z Fx Fy Fz
C1 -2.977 -2.285 5.674 -0.0117 -0.0370 -0.0136
O2 -0.578 -1.369 5.137 0.0380 0.0222 -0.0345
C3 -0.149 -0.802 2.642 0.0217 0.0019 0.0271
O4 -1.620 -1.138 0.969 -0.0169 -0.0049 -0.0058
C5 2.497 0.306 2.237 0.0153 -0.0375 0.0152
C6 3.518 -0.229 -0.405 -0.0057 -0.0020 0.0216
O7 5.197 -1.630 -0.928 -0.0030 0.0037 -0.0015
O8 2.081 1.150 -2.025 -0.0008 0.0017 0.0002
N9 2.790 0.726 -4.512 -0.0182 0.0041 -0.0357
C10 0.964 1.309 -6.051 0.0156 0.0027 0.0254
C11 -1.608 2.445 -5.474 -0.0075 -0.0125 0.0030
O12 -2.580 3.746 -7.056 0.0019 0.0019 0.0036
O13 -2.815 1.788 -3.325 0.0025 0.0134 -0.0228
H14 -3.263 -4.072 4.555 -0.0018 0.0151 0.0161
H15 -2.989 -2.618 7.688 -0.0049 -0.0014 0.0009
H16 -4.358 -0.952 5.065 -0.0143 0.0093 0.0003
H17 2.460 2.281 2.583 -0.0029 0.0196 0.0026
H18 3.837 -0.580 3.613 -0.0133 0.0087 -0.0116
H19 1.428 1.160 -8.029 0.0000 -0.0012 -0.0015
H20 -1.761 0.760 -2.281 0.0060 -0.0078 0.0111

## CC(=O)OCC#Cc1ccco1

Energy above the relaxed shape: 0.2683 hartree

atom x y z Fx Fy Fz
C1 1.195 1.400 7.627 0.0681 -0.0342 -0.0558
C2 -0.150 2.129 5.111 0.0843 0.1474 0.0301
O3 0.294 4.251 4.134 0.0013 -0.0421 0.0171
O4 -1.865 0.831 4.291 -0.0281 -0.1346 0.1064
C5 -3.572 1.079 2.597 -0.0293 0.1120 -0.1190
C6 -2.184 0.373 0.305 0.0275 -0.0450 -0.1199
C7 -1.164 -0.525 -1.718 -0.0594 0.0830 0.1407
C8 0.079 -1.130 -3.847 0.0495 0.0119 -0.0942
C9 1.853 -0.085 -5.865 -0.1735 -0.2973 0.0040
C10 2.336 -1.803 -7.757 -0.1556 -0.0755 0.1763
C11 0.768 -4.045 -6.688 0.0157 0.0284 -0.0751
O12 -0.700 -3.387 -4.625 0.0413 -0.0409 -0.0593
H13 2.911 2.902 7.760 -0.0543 -0.0319 0.0130
H14 2.466 -0.548 7.140 -0.0396 0.0474 0.0152
H15 -0.189 0.897 9.104 0.0149 0.0124 -0.0021
H16 -4.016 3.470 2.365 0.0050 -0.0657 0.0056
H17 -5.317 0.064 2.713 -0.0040 -0.0087 0.0174
H18 2.462 1.318 -5.458 0.1423 0.3155 0.0723
H19 3.578 -1.495 -8.998 0.0912 0.0061 -0.1055
H20 0.126 -5.543 -8.063 0.0028 0.0117 0.0328

## C=C(C)[C@@H]1CC[C@H](C(=O)OC)C1=O

Energy above the relaxed shape: 0.2612 hartree

atom x y z Fx Fy Fz
C1 -6.439 2.543 -0.898 -0.0539 -0.0010 -0.0033
C2 -4.137 1.711 -0.640 0.0176 0.0766 -0.1551
C3 -2.768 2.443 -3.322 0.0892 0.0182 0.1115
C4 -2.737 0.754 1.331 0.0827 -0.0245 0.0172
C5 -0.749 2.270 2.957 0.0275 0.0031 -0.1161
C6 0.846 0.356 4.218 0.0775 -0.0053 -0.1035
C7 1.266 -1.812 2.018 -0.0533 -0.0633 0.0977
C8 3.277 -1.646 0.389 0.1536 0.0567 -0.1816
O9 4.259 0.214 -0.941 -0.0645 -0.0512 0.0897
O10 4.543 -4.024 -0.848 -0.1491 0.0131 0.1456
C11 6.175 -3.476 -2.508 0.1081 -0.0039 -0.1050
C12 -1.246 -1.674 0.453 0.0551 0.0451 0.0437
O13 -1.524 -3.291 -0.997 -0.0435 -0.0355 -0.0527
H14 -7.588 2.346 0.659 -0.0323 -0.0025 0.0387
H15 -7.607 3.145 -2.577 0.0321 -0.0045 0.0146
H16 -1.840 0.973 -4.119 0.0120 -0.0585 -0.0329
H17 -3.868 3.476 -4.524 -0.0253 0.0279 -0.0263
H18 -0.575 3.491 -2.821 -0.0682 -0.0119 -0.0112
H19 -3.868 -0.278 2.410 -0.0626 -0.0348 0.0671
H20 0.527 3.192 1.045 -0.0307 -0.0184 0.0653
H21 -1.425 3.745 4.081 -0.0148 0.0204 0.0147
H22 0.188 -0.432 5.760 -0.0408 -0.0414 0.0760
H23 2.774 0.954 4.581 -0.0014 0.0110 0.0060
H24 1.462 -4.177 2.750 -0.0114 0.0726 -0.0135
H25 7.873 -2.516 -1.748 -0.0041 -0.0028 -0.0041
H26 5.694 -2.417 -4.308 -0.0079 -0.0088 0.0225
H27 6.706 -5.468 -3.094 0.0083 0.0237 -0.0049